## Bonds broken and formed (computed, gas phase, 298.15 K, bond dissociation enthalpies in kcal/mol, ±0.5 kcal/mol)

COC(=O)COCCN + hydrogen chloride, Cl -> NCl + CCOCC(=O)OC: ΔH 26.5 kcal/mol
  broken: N-C in COC(=O)COCCN 87.5, Cl-H in hydrogen chloride, Cl 103.0
  formed: N-Cl in NCl 61.3, C-H in CCOCC(=O)OC 102.7